Acidities (calculated, gas phase, 298.15 K, machine-learned potential, ±0.4 kcal/mol)

CS(=O)C=O:

ion formed	atom	deprotonation enthalpy (kcal/mol)
[CH2-]S(=O)C=O	C	360.4

O=CC(F)F:

ion formed	atom	deprotonation enthalpy (kcal/mol)
O=C[C-](F)F	C	364.3

O=CCC(=O)O:

ion formed	atom	deprotonation enthalpy (kcal/mol)
O=C[CH-]C(=O)O	C	327.8
O=CCC(=O)[O-]	O	334.4